**Conformers (computed, gas phase, atoms numbered as in the SMILES, hydrogens last, ±0.1 kcal/mol)**

C=CC[C@@H]1CC[C@H]1c1ccc(F)cc1:

conformer: shape, energy above the lowest (kcal/mol)
- 1: C1-C2-C3-C4 -118°; C2-C3-C4-C5 172°; C6-C7-C8-C9 -130°, 0.00
- 2: C1-C2-C3-C4 115°; C2-C3-C4-C5 -69°; C6-C7-C8-C9 -129°, 0.11
- 3: C1-C2-C3-C4 121°; C2-C3-C4-C5 173°; C6-C7-C8-C9 57°, 0.21
- 4: C1-C2-C3-C4 -116°; C2-C3-C4-C5 -68°; C6-C7-C8-C9 52°, 0.29
- 5: C1-C2-C3-C4 116°; C2-C3-C4-C5 -68°; C6-C7-C8-C9 131°, 0.75

C#C[C@@H]1CC[C@@H]2[C@@H](CC[C@@H]3CC[C@@]32OC)C1:

- 1: C12-C13-O14-C15 -59°, 0.00
- 2: C12-C13-O14-C15 64°, 0.80
- 3: C12-C13-O14-C15 169°, 3.89
- 4: C12-C13-O14-C15 47°, 5.05
- 5: C12-C13-O14-C15 158°, 5.23

C#C[C@@H]1CC[C@@H]2[C@H](CC[C@@H]3CC[C@@]32OC)C1:

- 1: C12-C13-O14-C15 167°, 0.00
- 2: C12-C13-O14-C15 40°, 1.02
- 3: C12-C13-O14-C15 61°, 1.21
- 4: C12-C13-O14-C15 -68°, 2.38

C#C[C@@H]1CC[C@@H]2[C@H](CC[C@H]3CC[C@@]32OC)C1:

- 1: C12-C13-O14-C15 -69°, 0.00
- 2: C12-C13-O14-C15 42°, 4.17
- 3: C12-C13-O14-C15 -70°, 4.61

O=S(=O)(C1CCSCC1)[C@@H]1CC[C@@H](CCO)CN1:

- 1: O1-S2-C4-C5 73°; O1-S2-C10-C11 165°; C12-C13-C14-C15 -64°; C13-C14-C15-O16 74°; C14-C15-O16-H38 66°; S2 on C4 equatorial; S2 on C10 equatorial; C14 on C13 equatorial, 0.00
- 2: O1-S2-C4-C5 -81°; O1-S2-C10-C11 80°; C12-C13-C14-C15 -173°; C13-C14-C15-O16 179°; C14-C15-O16-H38 -61°; S2 on C4 equatorial; S2 on C10 equatorial; C14 on C13 equatorial, 0.52
- 3: O1-S2-C4-C5 154°; O1-S2-C10-C11 173°; C12-C13-C14-C15 80°; C13-C14-C15-O16 -58°; C14-C15-O16-H38 -67°; S2 on C4 equatorial; S2 on C10 equatorial; C14 on C13 equatorial, 1.40
- 4: O1-S2-C4-C5 -70°; O1-S2-C10-C11 177°; C12-C13-C14-C15 -172°; C13-C14-C15-O16 173°; C14-C15-O16-H38 176°; S2 on C4 equatorial; S2 on C10 axial; C14 on C13 axial, 1.59
- 5: O1-S2-C4-C5 -169°; O1-S2-C10-C11 -163°; C12-C13-C14-C15 46°; C13-C14-C15-O16 63°; C14-C15-O16-H38 176°; S2 on C4 equatorial; S2 on C10 equatorial; C14 on C13 equatorial, 1.96

C#C[C@@H]1CCC[C@@H]1C(=O)N[C@@]12CC[C@@H]1NCC[C@@H]2C(F)(F)F:

- 1: C6-C7-C8-O9 -40°; C7-C8-N10-C11 179°; C8-N10-C11-C12 -160°; C17-C18-C19-F20 -59°, 0.00
- 2: C6-C7-C8-O9 -2°; C7-C8-N10-C11 179°; C8-N10-C11-C12 -159°; C17-C18-C19-F20 61°, 1.66
- 3: C6-C7-C8-O9 -10°; C7-C8-N10-C11 179°; C8-N10-C11-C12 -154°; C17-C18-C19-F20 66°, 2.11
- 4: C6-C7-C8-O9 -30°; C7-C8-N10-C11 169°; C8-N10-C11-C12 -48°; C17-C18-C19-F20 58°, 3.55
- 5: C6-C7-C8-O9 -9°; C7-C8-N10-C11 177°; C8-N10-C11-C12 47°; C17-C18-C19-F20 49°; N10 on C11 equatorial; C12 on C11 axial; C13 on C14 axial; C19 on C18 equatorial, 5.04